## Proton affinities (computed, gas phase, 298.15 K, ±2 kJ/mol)

### C=C(C)CC(CN)P(C)C

ion formed: atom, proton affinity (kJ/mol)
- C=C(C)CC(CN)[PH+](C)C: P, 997.6
- C=C(C)CC(C[NH3+])P(C)C: N, 966.4

### COC(=O)c1ccccc1Br

- COC(=[OH+])c1ccccc1Br: O, 869.7
- C[OH+]C(=O)c1ccccc1Br: O, 782.9